**Geometry (computed, isolated molecules, Å, at the energy minimum)**

26
C8H12O4S2
S 1.00 -1.01 0.42
C -2.36 -2.35 -0.77
H -3.41 1.16 2.31
H -2.69 -3.16 -1.41
C -0.70 -1.49 0.92
H 4.04 2.55 -0.52
H -1.89 2.08 2.29
O 3.86 0.83 -2.78
H 2.60 2.98 -1.50
C 0.64 -0.36 -1.16
O -1.96 0.46 0.25
C 3.02 2.27 -0.79
H 1.15 0.66 -2.94
C 1.47 0.31 -1.97
H -2.93 -1.43 -0.79
H -0.52 -1.94 1.89
O 3.56 -0.25 -0.55
H 2.40 2.18 0.10
C -2.40 1.22 2.72
C -1.52 -0.24 1.13
H -2.43 1.29 3.80
S 3.13 0.68 -1.56
H -0.38 -0.53 -1.49
O -1.68 0.02 2.43
C -1.28 -2.50 -0.01
H -0.73 -3.43 -0.05
SMILES: C=C[C@@H](S/C=C\S(C)(=O)=O)C(=O)OC

25
C8H12O3S2
O 1.89 2.38 -0.95
S 2.87 1.33 -1.08
H 2.63 -1.09 -1.10
S -0.16 -1.67 -0.34
H 0.27 0.73 -0.30
H -1.28 -1.96 2.53
C -1.90 -1.06 2.58
C 0.77 -0.21 -0.51
C 3.96 1.43 0.30
C -3.38 -0.54 -1.87
C 2.05 -0.21 -0.87
H -1.88 0.81 -1.26
H -2.43 -1.89 0.14
O 3.67 1.23 -2.26
H -1.64 -0.47 3.45
O -1.50 0.95 1.35
H -2.94 -1.37 2.65
H 4.64 0.58 0.28
C -1.72 -0.24 1.34
C -1.82 -0.99 0.01
H 3.37 1.45 1.22
H -3.87 -1.49 -1.71
H -3.75 0.08 -2.67
H 4.51 2.36 0.18
C -2.36 -0.15 -1.11
SMILES: C=C[C@@H](S/C=C/S(C)(=O)=O)C(C)=O

25
C8H12O3S2
C -1.64 1.37 -1.06
H -2.40 3.46 1.90
H 1.24 -4.10 -0.13
H 1.32 -1.82 1.18
C -1.76 3.08 1.10
S -0.50 -0.48 0.63
H 0.19 -4.03 -1.56
O -3.79 2.67 -0.47
H -0.09 0.11 -1.67
C -0.74 0.41 -0.85
O 1.20 -1.75 -2.04
H -0.41 -3.49 0.04
C 0.96 -2.15 -0.92
H 3.93 0.76 0.84
C 0.45 -3.53 -0.63
C 3.16 0.02 1.00
H -1.45 3.89 0.45
H -0.91 2.55 1.52
S -2.74 1.94 0.18
H 2.20 0.34 -0.84
O -3.04 0.84 1.05
C 1.14 -1.23 0.28
H -1.74 1.86 -2.02
C 2.21 -0.21 0.09
H 3.20 -0.54 1.93
SMILES: C=C[C@@H](S/C=C\S(C)(=O)=O)C(C)=O

26
C7H12O4S3
C 3.01 2.19 1.48
H -3.24 -3.72 -1.30
H -2.60 -2.05 -1.40
H -3.56 -2.57 0.02
C 1.54 0.95 -0.15
H -1.35 -1.83 1.86
H -0.96 2.35 0.75
C 2.57 1.97 0.24
H 3.76 2.94 1.66
H 2.95 2.55 -0.59
O -0.42 -3.73 -0.99
O -0.70 0.71 -1.51
C -2.85 -2.88 -0.74
S 0.25 1.73 -1.17
H -1.29 3.37 -0.69
C -0.52 2.89 -0.09
S 0.85 0.06 1.25
H 2.66 1.62 2.33
C -0.84 -2.04 0.93
O -1.74 -4.45 1.00
H 1.97 0.23 -0.86
H 0.59 -1.59 -0.53
S -1.38 -3.45 0.04
O 0.93 2.45 -2.20
H 0.22 3.61 0.24
C 0.15 -1.31 0.42
SMILES: C=C[C@@H](S/C=C/S(C)(=O)=O)S(C)(=O)=O